Calculated forces (±0.009 eV/Å), one bond to hydrogen stretched or pressed. Atoms in the order of the SMILES, hydrogens last

molecule	bond	relaxed length (Å)	length (Å)	force on H, away from its neighbour (eV/Å)	energy above the relaxed shape (eV)
NC=C=CC=O	N1–H7	1.00	0.92	4.76	0.18
CC(C)[C@H]1C(=O)N[C@@H]1C#N	C1–H12	1.09	1.20	-2.65	0.16
CP(C)c1ccc([C@H]2CO2)s1	C3–H16	1.09	1.32	-3.96	0.53
FC/C=C/Oc1ccccc1	C3–H14	1.08	1.40	-4.80	1.05
C=C/C=C(/COC)C(=O)Br	C5–H16	1.09	0.96	6.18	0.36
CC(=O)C/C=C/C(=O)OCC(C)=O	C1–H14	1.09	1.30	-3.95	0.53